Geometry of C=C[C@@H](OC)S/C=C/C(=C)C, C9H14OS, calculated (gas phase, Å, at the energy minimum)

Rotational constants (GHz): 1.423, 0.503, 0.458

25
C9H14OS
C 2.7491 -0.8111 1.5324
O 1.3908 -0.6468 1.8932
C -0.3527 0.7409 2.6738
H 0.8063 1.3012 -2.2874
H -2.6594 -1.2142 -2.7432
H -2.1099 -0.2078 3.3135
C -0.0302 0.7503 -0.4436
H 2.9503 -0.3754 0.5530
H 2.9340 -1.8801 1.5061
C -2.0294 -0.7458 -1.9911
H -1.6196 -1.5260 -1.3482
H -2.6539 -0.1059 -1.3662
H -0.6998 1.7383 2.9099
S 1.0781 1.6817 0.5332
H 1.7311 1.2056 2.7233
C -0.9315 0.0454 -2.6381
H -0.7788 -1.3175 2.6497
H -0.7868 0.2026 0.1044
C -1.1239 -0.3227 2.8881
C -0.8049 0.1144 -3.9723
C 1.0161 0.6802 2.0774
H 3.4052 -0.3460 2.2731
H -1.4912 -0.3992 -4.6304
C 0.0198 0.7486 -1.7846
H -0.0091 0.6894 -4.4261